# Deprotonation enthalpies, computed (gas phase, 298.15 K, ±2 kJ/mol)

## Nc1ccc(CSCC=O)cc1

| ion formed | atom | deprotonation enthalpy (kJ/mol) |
| --- | --- | --- |
| Nc1ccc(CS[CH-]C=O)cc1 | C | 1471 |
| [NH-]c1ccc(CSCC=O)cc1 | N | 1503 |

## O=CNc1cnns1

| ion formed | atom | deprotonation enthalpy (kJ/mol) |
| --- | --- | --- |
| O=C[N-]c1cnns1 | N | 1365 |